Geometry, computed (isolated molecules, Å, at the energy minimum)

23
C10H10N2O
C 1.53 1.47 2.39
C 1.65 0.53 1.38
H 0.10 -1.17 -3.85
H 1.16 -2.16 -2.82
O -0.03 0.67 -2.10
H -2.78 0.90 0.83
H 2.61 0.08 1.16
C -0.68 0.76 0.95
N -0.81 1.67 1.93
C -1.98 0.52 0.21
C 0.28 -0.48 -1.84
H 0.12 2.75 3.40
H -1.97 1.09 -0.73
C -2.25 -0.88 -0.12
H 0.17 -1.81 -0.19
C 0.71 -0.89 -0.44
H 2.38 1.77 2.98
H 1.76 -1.17 -0.51
C 0.54 0.15 0.63
C 0.27 2.01 2.63
C 0.24 -1.58 -2.86
H -0.58 -2.25 -2.61
N -2.45 -1.98 -0.40

Structure: CC(=O)Cc1cccnc1CC#N

21
C9H11Br
H -2.94 -0.37 2.05
C -0.02 -0.18 -1.55
H 1.17 -2.58 -0.86
C 1.76 -1.69 -0.62
C -1.42 1.13 2.29
C 0.14 1.34 0.46
C 1.45 -0.55 -1.58
H 0.99 1.83 0.01
C -0.51 0.31 -0.22
H -0.63 -1.01 -1.89
C -2.08 0.11 1.61
H 2.81 -1.96 -0.66
H 1.52 -1.41 0.41
C -0.31 1.74 1.71
Br -0.34 1.21 -2.92
C -1.63 -0.29 0.36
H 2.05 0.32 -1.34
H 1.71 -0.84 -2.60
H -2.14 -1.09 -0.17
H -1.77 1.45 3.26
H 0.20 2.54 2.23

Structure: CC[C@H](Br)c1ccccc1

19
C4H10ClNO2S
H 2.04 0.24 -0.92
C -0.54 -1.34 -0.12
H -0.55 -1.74 -1.13
H -0.93 0.58 0.82
S -0.02 1.12 -1.25
O 0.04 0.47 -2.52
H 1.37 2.73 0.52
H -2.00 0.22 -0.54
Cl 1.61 0.92 2.03
C -0.98 0.11 -0.16
H -1.45 -1.75 1.81
H -1.12 -3.19 0.84
C 1.92 1.80 0.47
H 0.48 -1.39 0.25
N 1.53 1.08 -0.69
H -2.48 -2.14 0.43
O -0.46 2.47 -1.10
C -1.45 -2.15 0.79
H 2.99 1.97 0.46

Structure: CCCS(=O)(=O)NCCl

30
C15H12N2O
C -0.69 -3.22 2.36
H 0.30 1.92 -2.51
C 0.46 3.71 -1.32
N -1.88 -0.74 -1.84
N -0.56 -0.47 -1.59
H -0.22 4.28 -1.94
O 1.32 -0.71 -0.31
C 1.88 3.55 0.62
H 3.02 0.03 -1.03
C -2.53 -1.52 -1.02
C 1.02 4.29 -0.18
C 0.76 2.39 -1.65
C -1.96 -2.11 0.14
H -2.60 -4.14 2.79
H 2.32 4.00 1.50
H -3.73 -3.16 0.82
C -2.68 -2.95 1.02
H 1.07 -2.18 1.70
C 1.96 0.23 -1.19
H -3.57 -1.69 -1.27
C 1.63 1.65 -0.85
H -0.21 -3.65 3.23
C 2.19 2.24 0.28
C 0.03 -2.40 1.52
H 1.70 -0.00 -2.22
H 2.86 1.66 0.90
C 0.02 -0.98 -0.55
H 0.78 5.31 0.07
C -2.05 -3.49 2.11
C -0.62 -1.84 0.40

Structure: c1ccc(COc2nncc3ccccc23)cc1

21
C8H11NO
H -0.61 -2.23 -0.14
H 0.84 -0.02 4.68
H -2.30 0.97 -3.03
C 0.29 -1.71 1.68
C 0.76 -0.90 4.05
O 1.97 -1.32 3.42
C -0.02 -0.17 -0.25
H 0.14 -1.70 4.42
H -0.11 0.26 -4.01
C -1.47 1.66 -2.96
H 0.49 1.99 -3.96
H 0.16 2.02 -1.48
N -0.49 -0.03 -1.43
C 0.94 -0.76 2.60
C -0.13 -1.45 0.43
H 0.47 0.67 0.26
H -1.73 2.71 -2.98
H 1.17 0.23 2.22
H 0.16 -2.70 2.08
C -0.16 1.23 -3.54
C -0.35 1.24 -2.05

Structure: C(=C/[C@H]1CO1)/C=N/C1CC1

21
C8H11NO
H 0.81 -4.01 -2.02
C -0.56 -3.77 -0.28
C -0.16 0.96 0.42
H -0.17 -4.65 0.22
N -0.27 -1.31 -0.29
H -0.63 -2.92 -2.32
H -0.13 3.77 -1.00
C 0.52 1.96 0.99
C 0.36 -2.58 -0.38
O -1.36 3.55 0.71
C 0.03 -3.39 -1.61
H 0.23 3.83 2.08
H -1.17 1.12 0.05
C -0.02 3.33 1.15
H 1.52 1.79 1.37
H 1.36 -2.67 0.03
C -0.30 4.18 -0.02
H -1.60 -3.55 -0.11
H 1.41 -0.53 0.66
H -0.26 5.26 0.08
C 0.40 -0.37 0.27

Structure: C(=C\[C@H]1CO1)/C=N/C1CC1